Geometry, calculated (isolated molecules, Å, at the energy minimum):

20
C5H11NO3
O -0.457 0.842 -1.371
H -2.148 1.924 0.271
C -0.776 -0.479 -1.842
C 0.994 -0.552 -0.231
H 1.879 -0.342 -0.830
H 0.607 -1.169 1.621
H -0.493 -0.519 -2.892
C -1.545 1.689 1.148
H -0.920 2.551 1.395
H -0.619 -1.969 -0.267
O 2.279 -0.189 1.666
H 3.079 -0.697 1.817
H -2.193 1.462 1.989
C 0.026 -1.462 -0.983
H -1.849 -0.644 -1.761
H 0.543 -2.213 -1.573
O -0.744 0.544 0.920
N 1.423 -1.152 1.015
C 0.171 0.729 -0.124
H 0.746 1.643 0.031

Structure: CO[C@@H]1OCC[C@@H]1NO

20
C5H11NO3
C 0.512 -1.265 1.081
H -1.789 -0.297 -2.304
H -0.325 -1.716 1.607
N 1.672 0.864 1.217
C -0.199 0.479 -0.361
H -3.257 0.194 -1.426
H 1.871 2.651 1.810
O 0.487 -0.460 -1.154
H 1.423 -2.210 -0.700
H 0.007 1.464 -0.783
C -2.200 0.394 -1.568
O -1.573 0.228 -0.308
H -0.308 0.651 1.802
H 2.250 0.565 0.434
H -0.346 -2.288 -0.647
C 0.524 -1.679 -0.401
H -2.069 1.418 -1.930
C 0.358 0.259 1.039
H 1.430 -1.536 1.598
O 1.531 2.281 0.993

Structure: CO[C@@H]1OCC[C@H]1NO

21
C6H9F3O3
C -1.505 -2.123 -1.186
H 2.325 1.499 -0.716
C -0.557 -0.035 -0.665
O -0.309 1.063 1.376
H 0.057 0.295 3.265
C 0.334 0.926 -1.425
C 0.134 -0.072 0.690
H -0.156 2.055 3.130
H 0.262 0.777 -2.498
H 1.360 1.296 2.585
O -0.440 -1.324 -1.300
C 0.280 1.178 2.661
F -1.853 -2.347 0.088
C 1.721 0.606 -0.864
H 2.264 -0.094 -1.496
H -1.598 0.267 -0.602
F -2.589 -1.619 -1.789
F -1.220 -3.281 -1.751
H 0.038 1.943 -1.178
H -0.053 -0.976 1.272
O 1.504 -0.035 0.404

Structure: CO[C@@H]1OCC[C@H]1OC(F)(F)F

35
C10H20N2O3
C 2.246 -2.304 0.505
H 2.977 -1.585 0.870
H 1.898 0.764 -1.963
C 1.849 -0.260 -1.584
H -1.334 1.300 2.718
H -0.388 2.667 2.112
H -4.806 0.502 -0.057
O -2.828 0.349 -0.432
C -0.573 -0.026 -0.931
N -0.570 0.992 -1.982
C 0.859 -0.286 -0.411
H 1.281 1.163 2.737
C 0.625 0.765 1.961
H 2.840 -0.518 -1.212
O -0.116 -2.264 0.541
H -1.560 -0.401 0.985
H -0.924 -0.957 -1.375
H 2.120 -3.108 1.223
C -1.573 0.329 0.169
C -0.640 1.622 1.934
H -3.783 1.475 1.022
C 0.900 -1.675 0.237
H -0.388 1.894 -1.554
N 1.469 -1.234 -2.601
H -1.515 1.060 -2.340
H 2.618 -2.717 -0.433
C 1.358 0.755 0.619
O -1.291 1.621 0.676
H 0.382 -0.256 2.261
H 0.679 -0.859 -3.114
H 2.218 -1.345 -3.270
C -3.876 0.521 0.502
H -3.876 -0.292 1.233
H 2.419 0.564 0.793
H 1.301 1.745 0.160

Structure: CO[C@@H]1OCCC[C@@](CN)(C(C)=O)[C@@H]1N

35
C10H20N2O3
H 2.677 0.658 0.608
H 0.316 -1.579 -0.716
H -0.441 1.728 0.966
C 1.812 0.507 -0.044
H 0.823 1.513 2.167
C -0.298 -0.913 -0.102
C 1.348 -1.105 1.752
H -0.596 0.001 3.287
H 1.473 2.645 0.006
O -1.840 -0.921 -1.856
H 2.509 -2.176 0.275
H -1.507 1.306 2.952
N -1.034 0.517 2.534
H -2.178 0.308 -3.491
O 1.452 -0.856 2.935
H 2.564 -2.834 1.930
C -1.044 -0.054 -1.120
C 1.933 -2.370 1.179
H -0.554 2.375 -1.071
N -1.175 -1.738 0.716
H 0.452 2.442 -2.511
H -3.372 0.436 -2.176
C -2.726 -0.249 -2.733
H 2.399 2.065 -1.355
H 2.110 -0.217 -0.802
C 1.531 1.845 -0.733
H 1.112 -3.038 0.924
H -1.847 -2.201 0.119
C 0.015 0.999 1.634
O -0.164 0.594 -2.016
H -1.671 -1.147 1.374
C 0.265 1.877 -1.599
H -3.336 -1.011 -3.208
H -1.673 0.704 -0.625
C 0.667 -0.111 0.797

Structure: CO[C@@H]1OCCC[C@](CN)(C(C)=O)[C@H]1N

29
C9H18O2
H -0.714 1.851 -0.178
H 0.232 3.486 1.470
C -0.760 -1.927 1.502
C -0.503 -0.866 -2.864
C 0.233 1.650 0.328
C 0.253 2.412 1.650
C -0.868 -0.414 1.352
O 0.552 -2.035 -0.531
H -0.536 -1.955 -2.831
H 1.306 1.751 -1.571
H -0.390 -3.639 0.225
C 0.467 -0.644 -0.742
H 1.236 -0.069 1.129
H 0.100 -2.176 2.127
H -1.649 -2.335 1.986
H 1.407 -0.405 -1.246
H -1.341 -0.490 -3.443
H -0.914 0.052 2.335
C 0.320 0.136 0.562
H -1.479 -2.424 -0.465
H -0.597 2.167 2.284
H 1.166 2.187 2.206
H 2.337 1.885 -0.141
C -0.582 -2.572 0.144
C 1.366 2.155 -0.562
H 1.330 3.242 -0.641
H -1.792 -0.160 0.825
H 0.433 -0.558 -3.340
O -0.613 -0.306 -1.570

Structure: CO[C@@H]1OCCC[C@@H]1C(C)C